**Isomers (calculated, gas phase, 298.15 K)**

C10H8BrFO (±1 kJ/mol):

| isomer | enthalpy above the lowest of these (kJ/mol) |
| --- | --- |
| O=C(/C=C/Br)Cc1ccc(F)cc1 | 0 |
| O=C(/C=C\Br)Cc1ccc(F)cc1 | 13 |

C6H7F3O3 (±2 kJ/mol):

| isomer | enthalpy above the lowest of these (kJ/mol) |
| --- | --- |
| COC(=O)CC(=O)CC(F)(F)F | 53 |
| C=CCOC(=O)COC(F)(F)F | 135 |
| CCC(=O)OC(=O)CC(F)(F)F | 18 |
| O=C(CC(F)(F)F)OC[C@@H]1CO1 | 170 |
| CC(=O)CC(=O)OCC(F)(F)F | 52 |
| CC(=O)OCC(=O)CC(F)(F)F | 46 |
| C=CC[C@@H](OC(F)(F)F)C(=O)O | 86 |
| C=C[C@@H](O/C=C\O)OC(F)(F)F | 230 |
| CC(=O)C[C@@H](C(=O)O)C(F)(F)F | 0 |
| C=C[C@@H](COC(F)(F)F)C(=O)O | 79 |
| CC(=O)COC(=O)CC(F)(F)F | 49 |
| CC(=O)CO/C=C/OC(F)(F)F | 199 |

C7H8N2O (±1.9 kJ/mol):

| isomer | enthalpy above the lowest of these (kJ/mol) |
| --- | --- |
| c1ncc2c(n1)CCCO2 | 73 |
| CC(C)c1oncc1C#N | 188 |
| OCCC#Cc1cn[nH]c1 | 263 |
| c1cc2c(nn1)CCCO2 | 156 |
| c1ncc2c(n1)COCC2 | 86 |
| CO/C=C/c1cncnc1 | 161 |
| CC(=O)[C@@H]1Cc2cn[nH]c21 | 273 |
| CNC(=O)c1ccccn1 | 0 |
| c1ncc2c(n1)CCOC2 | 88 |
| Nc1ccccc1/C=N/O | 163 |
| NNc1ccc(C=O)cc1 | 144 |
| C=Cc1[nH]cnc1C(C)=O | 71 |

C9H12O2 (±0.9 kJ/mol):

| isomer | enthalpy above the lowest of these (kJ/mol) |
| --- | --- |
| C#C[C@@H]1C[C@H](OC)CCC1=O | 4 |
| C#C[C@@H]1C[C@@H](OC)CCC1=O | 0 |